**Computed effects of one substituent (isolated molecules, 298.15 K, ±0.5 kcal/mol)**

Bond dissociation enthalpy:

substituent: molecule, product, bond dissociation enthalpy (kcal/mol)
formyl: O=Cc1cccc(C2CC2)n1, O=Cc1c[c]cc(C2CC2)n1 + [H], 110.5
hydroxy: Oc1cccc(C2CC2)n1, Oc1c[c]cc(C2CC2)n1 + [H], 110.7
dimethylamino: CN(C)c1cccc(C2CC2)n1, CN(C)c1c[c]cc(C2CC2)n1 + [H], 111.6
ethyl: CCc1cccc(C2CC2)n1, CCc1c[c]cc(C2CC2)n1 + [H], 111.7
methylthio: CSc1cccc(C2CC2)n1, CSc1c[c]cc(C2CC2)n1 + [H], 112.0
acetyl: CC(=O)c1cccc(C2CC2)n1, CC(=O)c1c[c]cc(C2CC2)n1 + [H], 112.0
mercapto: Sc1cccc(C2CC2)n1, Sc1c[c]cc(C2CC2)n1 + [H], 112.1
ethynyl: C#Cc1cccc(C2CC2)n1, C#Cc1c[c]cc(C2CC2)n1 + [H], 112.2
carbamoyl: NC(=O)c1cccc(C2CC2)n1, NC(=O)c1c[c]cc(C2CC2)n1 + [H], 112.2
methoxy: COc1cccc(C2CC2)n1, COc1c[c]cc(C2CC2)n1 + [H], 112.2
bromo: Brc1cccc(C2CC2)n1, Brc1c[c]cc(C2CC2)n1 + [H], 112.2
carboxy: O=C(O)c1cccc(C2CC2)n1, O=C(O)c1c[c]cc(C2CC2)n1 + [H], 112.6

substituent: molecule, product, bond dissociation enthalpy (kcal/mol)
aminomethyl: NCN1CCC([N+](=O)[O-])CC1=O, NCN1C[CH]C([N+](=O)[O-])CC1=O + [H], 99.3
tert-butyl: CC(C)(C)N1CCC([N+](=O)[O-])CC1=O, CC(C)(C)N1C[CH]C([N+](=O)[O-])CC1=O + [H], 100.2
dimethylamino: CN(C)N1CCC([N+](=O)[O-])CC1=O, CN(C)N1C[CH]C([N+](=O)[O-])CC1=O + [H], 100.2
benzyl: O=C1CC([N+](=O)[O-])CCN1Cc1ccccc1, O=C1CC([N+](=O)[O-])[CH]CN1Cc1ccccc1 + [H], 100.3
formyl: O=CN1CCC([N+](=O)[O-])CC1=O, O=CN1C[CH]C([N+](=O)[O-])CC1=O + [H], 100.4
methoxy: CON1CCC([N+](=O)[O-])CC1=O, CON1C[CH]C([N+](=O)[O-])CC1=O + [H], 100.7
trifluoromethyl: O=C1CC([N+](=O)[O-])CCN1C(F)(F)F, O=C1CC([N+](=O)[O-])[CH]CN1C(F)(F)F + [H], 100.7
acetamido: CC(=O)NN1CCC([N+](=O)[O-])CC1=O, CC(=O)NN1C[CH]C([N+](=O)[O-])CC1=O + [H], 100.9
fluoro: O=C1CC([N+](=O)[O-])CCN1F, O=C1CC([N+](=O)[O-])[CH]CN1F + [H], 101.0
nitro: O=C1CC([N+](=O)[O-])CCN1[N+](=O)[O-], O=C1CC([N+](=O)[O-])[CH]CN1[N+](=O)[O-] + [H], 101.0
acetoxy: CC(=O)ON1CCC([N+](=O)[O-])CC1=O, CC(=O)ON1C[CH]C([N+](=O)[O-])CC1=O + [H], 101.7
cyano: N#CN1CCC([N+](=O)[O-])CC1=O, N#CN1C[CH]C([N+](=O)[O-])CC1=O + [H], 101.9

Proton affinity:

substituent: molecule, product, proton affinity (kcal/mol)
nitro: C#CCOC(=O)c1cccc([N+](=O)[O-])c1, C#CCOC(=[OH+])c1cccc([N+](=O)[O-])c1, 194.6
trifluoromethyl: C#CCOC(=O)c1cccc(C(F)(F)F)c1, C#CCOC(=[OH+])c1cccc(C(F)(F)F)c1, 197.2
fluoro: C#CCOC(=O)c1cccc(F)c1, C#CCOC(=[OH+])c1cccc(F)c1, 199.1
bromo: C#CCOC(=O)c1cccc(Br)c1, C#CCOC(=[OH+])c1cccc(Br)c1, 199.4
ethynyl: C#CCOC(=O)c1cccc(C#C)c1, C#CCOC(=[OH+])c1cccc(C#C)c1, 201.2
methoxycarbonyl: C#CCOC(=O)c1cccc(C(=O)OC)c1, C#CCOC(=[OH+])c1cccc(C(=O)OC)c1, 201.4
H: C#CCOC(=O)c1ccccc1, C#CCOC(=[OH+])c1ccccc1, 202.5
methylthio: C#CCOC(=O)c1cccc(SC)c1, C#CCOC(=[OH+])c1cccc(SC)c1, 202.6
vinyl: C#CCOC(=O)c1cccc(C=C)c1, C#CCOC(=[OH+])c1cccc(C=C)c1, 203.1
acetoxy: C#CCOC(=O)c1cccc(OC(C)=O)c1, C#CCOC(=[OH+])c1cccc(OC(C)=O)c1, 203.3
amino: C#CCOC(=O)c1cccc(N)c1, C#CCOC(=[OH+])c1cccc(N)c1, 205.3
hydroxymethyl: C#CCOC(=O)c1cccc(CO)c1, C#CCOC(=[OH+])c1cccc(CO)c1, 205.4